# Heats of reaction (calculated, gas phase, 298.15 K, ±0.03 eV)

reaction,heat of reaction (eV),Gibbs energy of reaction (eV),log10 K
COC(=O)C=CC=C=O + Br -> COC(=O)CC(Br)C=C=O,-0.381,0.046,-0.8
COC(=O)C=CC=C=O + C=CC=C -> COC(=O)C1CC=CCC1C=C=O,-1.408,-0.807,13.6
COC(=O)C=CC=C=O + BrBr -> COC(=O)C(Br)C(Br)C=C=O,-0.730,-0.266,4.5
COC(=O)C=CC=C=O + C=C -> COC(=O)C1C=CC(=O)CC1,-1.831,-1.253,21.2
COC(=O)C=CC=C=O + O -> COC(=O)C(O)CC=C=O,-0.146,0.313,-5.3
COC(=O)C=CC=C=O + Br -> COC(=O)C(Br)CC=C=O,-0.301,0.122,-2.1
COC(=O)C=CC=C=O + C -> CC=CC=C=O + COC=O,0.553,0.419,-7.1
COC(=O)C=CC=C=O + Cl -> COC(=O)C(Cl)CC=C=O,-0.179,0.242,-4.1